Calculated reaction thermochemistry (isolated molecules, 298.15 K, ±1.7 to 4 kJ/mol):

reaction	reaction enthalpy (kJ/mol)	ΔG (kJ/mol)
OCCSCCO + OO (hydrogen peroxide) = O=S(CCO)CCO + O (water)	-217	-213
OCCSCCO + C (methane) = CCO (ethanol) + CSCCO	18	6
OCCSCCO = C=CSCCO + O (water)	38	-12
OCCSCCO = O=CCSCCO + [H][H] (hydrogen)	75	40
OCCSCCO + ClCl (chlorine) = OCCSCC(O)Cl + Cl (hydrogen chloride)	-139	-137
OCCSCCO + C (methane) = CCSCCO + CO (methanol)	29	17
OCCSCCO + ClCl (chlorine) = OCCSC(Cl)CO + Cl (hydrogen chloride)	-120	-120
OCCSCCc1ccccc1 + O[N+](=O)[O-] (nitric acid) = O=[N+]([O-])c1ccccc1CCSCCO + O (water)	-116	-109
OCCSCCc1ccccc1 = C=CSCCc1ccccc1 + O (water)	40	-11
OCCSCCc1ccccc1 + O[N+](=O)[O-] (nitric acid) = O=[N+]([O-])c1cccc(CCSCCO)c1 + O (water)	-125	-118
OCCSCCc1ccccc1 + C (methane) = CCO (ethanol) + CSCCc1ccccc1	21	9
OCCSCCc1ccccc1 + ClCl (chlorine) = OCCSCC(Cl)c1ccccc1 + Cl (hydrogen chloride)	-121	-117
OCCSCCc1ccccc1 + ClCl (chlorine) = OCCSCCc1ccc(Cl)cc1 + Cl (hydrogen chloride)	-120	-120
OCCSCCc1ccccc1 + ClCl (chlorine) = OCCSC(Cl)Cc1ccccc1 + Cl (hydrogen chloride)	-117	-113
OCCSCCc1ccccc1 + OO (hydrogen peroxide) = O=S(CCO)CCc1ccccc1 + O (water)	-221	-216
OCCSCCl + OO (hydrogen peroxide) = O=S(CCl)CCO + O (water)	-214	-206
OCCSCCl = O=CCSCCl + [H][H] (hydrogen)	76	39
OCCSCCl + ClCl (chlorine) = OC(Cl)CSCCl + Cl (hydrogen chloride)	-142	-138
OCCSCCl + C (methane) = CCSCCl + CO (methanol)	26	17
OCCSCCl + C (methane) = CCO (ethanol) + CSCCl	16	5
OCCSCCl + O (water) = OCCSCO + Cl (hydrogen chloride)	7	12
OCCSCCl + ClCl (chlorine) = OCCSC(Cl)Cl + Cl (hydrogen chloride)	-102	-99
OCCSCF = C=CSCF + O (water)	42	-5
OCCSCF + C (methane) = CCSCF + CO (methanol)	31	20
OCCSCF + C (methane) = CCO (ethanol) + CSCF	21	9
OCCSCF + OO (hydrogen peroxide) = O=S(CF)CCO + O (water)	-198	-192
OCCSCF = O=CCSCF + [H][H] (hydrogen)	81	42
OCCSCF + ClCl (chlorine) = OC(Cl)CSCF + Cl (hydrogen chloride)	-137	-134
OCCSCF + ClCl (chlorine) = OCC(Cl)SCF + Cl (hydrogen chloride)	-120	-118
OCCSCS + C (methane) = CCO (ethanol) + CSCS	19	8
OCCSCS + ClCl (chlorine) = OC(Cl)CSCS + Cl (hydrogen chloride)	-134	-133
OCCSCS + OO (hydrogen peroxide) = O=S(CS)CCO + O (water)	-223	-215
OCCSCS + ClCl (chlorine) = OCC(Cl)SCS + Cl (hydrogen chloride)	-116	-114
OCCSCS = O=CCSCS + [H][H] (hydrogen)	76	40
OCCSCS = C=CSCS + O (water)	42	-6
OCCSCS + C (methane) = CCSCS + CO (methanol)	29	19
OCCSCc1ccccc1 + O[N+](=O)[O-] (nitric acid) = O=[N+]([O-])c1ccc(CSCCO)cc1 + O (water)	-126	-120
OCCSCc1ccccc1 + C (methane) = CCO (ethanol) + CSCc1ccccc1	21	9
OCCSCc1ccccc1 + ClCl (chlorine) = OCCSC(Cl)c1ccccc1 + Cl (hydrogen chloride)	-112	-110
OCCSCc1ccccc1 + O[N+](=O)[O-] (nitric acid) = O=[N+]([O-])c1ccccc1CSCCO + O (water)	-114	-106
OCCSCc1ccccc1 + OO (hydrogen peroxide) = O=S(CCO)Cc1ccccc1 + O (water)	-221	-213
OCCSCc1ccccc1 + ClCl (chlorine) = OCCSCc1ccc(Cl)cc1 + Cl (hydrogen chloride)	-122	-120
OCCSCc1ccccc1 + ClCl (chlorine) = OC(Cl)CSCc1ccccc1 + Cl (hydrogen chloride)	-144	-139
OCCSCc1ccccc1 + C (methane) = CCSCc1ccccc1 + CO (methanol)	31	21
OCSCC1CC1 + [H][H] (hydrogen) = CCCCSCO	-148	-119
OCSCC1CC1 + C (methane) = CC1CC1 (methylcyclopropane) + CSCO	17	7
OCSCC1CC1 + OO (hydrogen peroxide) = O=S(CO)CC1CC1 + O (water)	-218	-211
OCSCC1CC1 = O=CSCC1CC1 + [H][H] (hydrogen)	46	9
OCSCC1CC1 + ClCl (chlorine) = OCSCC1(Cl)CC1 + Cl (hydrogen chloride)	-122	-118
OCSCC1CC1 + [H][H] (hydrogen) = CC(C)CSCO	-156	-124
OCSCC1CC1 + ClCl (chlorine) = OCSCC1CC1Cl + Cl (hydrogen chloride)	-115	-113
OCSCF + OO (hydrogen peroxide) = O=S(CO)CF + O (water)	-200	-193
OCSCF + ClCl (chlorine) = OCSC(F)Cl + Cl (hydrogen chloride)	-115	-112
OCSCF = O=CSCF + [H][H] (hydrogen)	55	20
OCSCF + ClCl (chlorine) = OC(Cl)SCF + Cl (hydrogen chloride)	-126	-121
OCSCO + OO (hydrogen peroxide) = O=S(CO)CO + O (water)	-209	-204
OCSCO + ClCl (chlorine) = OCSC(O)Cl + Cl (hydrogen chloride)	-125	-123
OCSCO = O=CSCO + [H][H] (hydrogen)	46	11
OCSCS + OO (hydrogen peroxide) = O=S(CO)CS + O (water)	-224	-215
OCSCS + ClCl (chlorine) = OC(Cl)SCS + Cl (hydrogen chloride)	-133	-126
OCSCS + ClCl (chlorine) = OCSC(S)Cl + Cl (hydrogen chloride)	-113	-110
OCSCS = O=CSCS + [H][H] (hydrogen)	44	11
OCSCc1ccccc1 + O[N+](=O)[O-] (nitric acid) = O=[N+]([O-])c1ccc(CSCO)cc1 + O (water)	-128	-122
OCSCc1ccccc1 + ClCl (chlorine) = OCSCc1cccc(Cl)c1 + Cl (hydrogen chloride)	-123	-120
OCSCc1ccccc1 + ClCl (chlorine) = OCSCc1ccccc1Cl + Cl (hydrogen chloride)	-119	-115
OCSCc1ccccc1 + OO (hydrogen peroxide) = O=S(CO)Cc1ccccc1 + O (water)	-220	-213
OCSCc1ccccc1 + ClCl (chlorine) = OC(Cl)SCc1ccccc1 + Cl (hydrogen chloride)	-128	-125
OCSCc1ccccc1 + C (methane) = CSCO + Cc1ccccc1 (toluene)	18	5
OCSCc1ccccc1 + O[N+](=O)[O-] (nitric acid) = O=[N+]([O-])c1ccccc1CSCO + O (water)	-117	-110
OCSCc1ccccc1 + ClCl (chlorine) = OCSC(Cl)c1ccccc1 + Cl (hydrogen chloride)	-114	-112
SCSCBr + ClCl (chlorine) = SC(Cl)SCBr + Cl (hydrogen chloride)	-107	-105
SCSCBr + OO (hydrogen peroxide) = O=S(CS)CBr + O (water)	-214	-207
SCSCBr + Cl (hydrogen chloride) = SCSCCl + Br (hydrogen bromide)	11	10
SCSCBr + ClCl (chlorine) = SCSC(Cl)Br + Cl (hydrogen chloride)	-98	-95
SCSCBr + N (ammonia) = NCSCS + Br (hydrogen bromide)	18	19